# Reaction thermochemistry, computed (gas phase, 298.15 K, from a machine-learned potential, ±0.04 eV)

reaction	type	heat of reaction (eV)
CC(C)c1cc(C#N)cc(S(C)(=O)=O)c1 + chlorine (ClCl) = CC(C)c1cc(C#N)cc(S(C)(=O)=O)c1Cl + hydrogen chloride (Cl)	chlorination of the aromatic ring	-1.059
CC(C)c1cc(C(C)(C)C)cc(C(C)(C)C)c1 + nitric acid (O[N+](=O)[O-]) = CC(C)c1cc(C(C)(C)C)cc(C(C)(C)C)c1[N+](=O)[O-] + water (O)	nitration of the aromatic ring with nitric acid	-1.055
CC(C)c1cc(CN)cc(C2CC2)c1 + chlorine (ClCl) = CC(C)c1cc(C2CC2)cc(CN)c1Cl + hydrogen chloride (Cl)	chlorination of the aromatic ring	-1.266